## Enthalpies of isomers (computed, gas phase, 298.15 K)

### C15H20N2O2S (±0.013 eV)

isomer: ΔH relative to the lowest isomer listed (eV)
- C#C[C@@H](Oc1cccnn1)[C@@]1(OCC)CCC[C@@H](S)C1: 0.309
- C#C[C@@H](Oc1cccnn1)[C@]1(OCC)CCC[C@@H](S)C1: 0.182
- C#C[C@@H](Oc1cccnn1)[C@@]1(OCC)CCC[C@H](S)C1: 0.120
- C#C[C@@H](Oc1cccnn1)[C@]1(OCC)CCC[C@H](S)C1: 0.000

### C15H29NO3Si (±0.013 eV)

- CC[C@@H]1COC[C@H]2CCN(C(=O)O[Si](C)(C)C)CC[C@@H]12: 0.102
- CC[C@@H]1COC[C@H]2CCN(C(=O)O[Si](C)(C)C)CC[C@H]12: 0.090
- CC[C@@H]1COC[C@@H]2CCN(C(=O)O[Si](C)(C)C)CC[C@H]12: 0.070
- CC[C@@H]1COC[C@@H]2CCN(C(=O)O[Si](C)(C)C)CC[C@@H]12: 0.000

### C5H6ClN (±0.007 eV)

- N#CC/C=C\CCl: 0.110
- N#CC/C=C/CCl: 0.000

### C10H16N2O4S2 (±0.03 eV)

- CN(C)CNS(=O)(=O)c1cccc(S(C)(=O)=O)c1: 0.125
- CN(C)c1cccc(S(=O)(=O)NCS(C)(=O)=O)c1: 0.000